**Binding of pairs of molecules, computed (isolated molecules, best geometry found, against the relaxed molecules far apart, ±0.1 kcal/mol)**

| pair | interaction energy (kcal/mol) |
| --- | --- |
| C=C/C=N/SC with acetonitrile (CC#N) | -2.0 |